## Bond dissociation enthalpies (calculated, isolated molecules, 298.15 K, machine-learned potential, ±0.5 kcal/mol)

### O=C(O)C1CCCCC1Cc1ccccc1

| bond | radicals formed | bond dissociation enthalpy (kcal/mol) |
| --- | --- | --- |
| C-O | O=[C]C1CCCCC1Cc1ccccc1 + hydroxyl radical, [OH] | 109.2 |
| C-C | O=[C]O + [CH]1CCCCC1Cc1ccccc1 | 92.4 |
| C-C | O=C(O)C1[CH]CCCC1 + benzyl radical, [CH2]c1ccccc1 | 78.3 |
| C-C | [CH2]C1CCCCC1C(=O)O + phenyl radical, [c]1ccccc1 | 103.8 |
| O-H | [O]C(=O)C1CCCCC1Cc1ccccc1 + hydrogen atom, [H] | 109.2 |
| C-H | O=C(O)[C]1CCCCC1Cc1ccccc1 + hydrogen atom, [H] | 92.1 |
| C-H | O=C(O)C1[CH]CCCC1Cc1ccccc1 + hydrogen atom, [H] | 100.2 |
| C-H | O=C(O)C1C[CH]CCC1Cc1ccccc1 + hydrogen atom, [H] | 99.3 |
| C-H | O=C(O)C1CC[CH]CC1Cc1ccccc1 + hydrogen atom, [H] | 99.9 |
| C-H | O=C(O)C1CCC[CH]C1Cc1ccccc1 + hydrogen atom, [H] | 99.3 |
| C-H | O=C(O)C1CCCC[C]1Cc1ccccc1 + hydrogen atom, [H] | 97.9 |
| C-H | O=C(O)C1CCCCC1[CH]c1ccccc1 + hydrogen atom, [H] | 89.0 |
| C-H | O=C(O)C1CCCCC1Cc1[c]cccc1 + hydrogen atom, [H] | 113.2 |
| C-H | O=C(O)C1CCCCC1Cc1c[c]ccc1 + hydrogen atom, [H] | 112.5 |
| C-H | O=C(O)C1CCCCC1Cc1cc[c]cc1 + hydrogen atom, [H] | 112.9 |

### O=C(O)C1CCCCC1Cl

| bond | radicals formed | bond dissociation enthalpy (kcal/mol) |
| --- | --- | --- |
| C-O | O=[C]C1CCCCC1Cl + hydroxyl radical, [OH] | 109.6 |
| C-C | O=[C]O + ClC1[CH]CCCC1 | 90.2 |
| C-Cl | O=C(O)C1[CH]CCCC1 + chlorine atom, [Cl] | 85.9 |
| O-H | [O]C(=O)C1CCCCC1Cl + hydrogen atom, [H] | 110.1 |
| C-H | O=C(O)[C]1CCCCC1Cl + hydrogen atom, [H] | 91.4 |
| C-H | O=C(O)C1[CH]CCCC1Cl + hydrogen atom, [H] | 100.3 |
| C-H | O=C(O)C1C[CH]CCC1Cl + hydrogen atom, [H] | 99.4 |
| C-H | O=C(O)C1CC[CH]CC1Cl + hydrogen atom, [H] | 99.4 |
| C-H | O=C(O)C1CCC[CH]C1Cl + hydrogen atom, [H] | 98.5 |
| C-H | O=C(O)C1CCCC[C]1Cl + hydrogen atom, [H] | 97.4 |

### O=C(O)C1CCCCC1F

| bond | radicals formed | bond dissociation enthalpy (kcal/mol) |
| --- | --- | --- |
| C-O | O=[C]C1CCCCC1F + hydroxyl radical, [OH] | 109.6 |
| C-C | O=[C]O + FC1[CH]CCCC1 | 92.0 |
| C-F | O=C(O)C1[CH]CCCC1 + fluorine atom, [F] | 115.2 |
| O-H | [O]C(=O)C1CCCCC1F + hydrogen atom, [H] | 110.0 |
| C-H | O=C(O)[C]1CCCCC1F + hydrogen atom, [H] | 93.0 |
| C-H | O=C(O)C1[CH]CCCC1F + hydrogen atom, [H] | 100.3 |
| C-H | O=C(O)C1C[CH]CCC1F + hydrogen atom, [H] | 99.5 |
| C-H | O=C(O)C1CC[CH]CC1F + hydrogen atom, [H] | 99.4 |
| C-H | O=C(O)C1CCC[CH]C1F + hydrogen atom, [H] | 100.4 |
| C-H | O=C(O)C1CCCC[C]1F + hydrogen atom, [H] | 100.2 |